# Computed reaction energies (isolated molecules, 298.15 K, ±3 kJ/mol)

{"reaction": "c1cnc2c(c1)CCO2 + ClCl -> Clc1ccc2c(n1)OCC2 + Cl", "delta_h_kj_per_mol": -127}
{"reaction": "c1cnc2c(c1)CCO2 + O[N+](=O)[O-] -> O=[N+]([O-])c1ccc2c(n1)OCC2 + O", "delta_h_kj_per_mol": -120}
{"reaction": "c1cnc2c(c1)CCO2 + ClCl -> ClC1Cc2cccnc2O1 + Cl", "delta_h_kj_per_mol": -134}
{"reaction": "c1cnc2c(c1)CCO2 + O[N+](=O)[O-] -> O=[N+]([O-])c1ccnc2c1CCO2 + O", "delta_h_kj_per_mol": -121}
{"reaction": "c1cnc2c(c1)CCO2 + ClCl -> ClC1COc2ncccc21 + Cl", "delta_h_kj_per_mol": -122}
{"reaction": "c1cnc2c(c1)CCO2 + ClCl -> Clc1cnc2c(c1)CCO2 + Cl", "delta_h_kj_per_mol": -117}